Computed bonds broken and formed (gas phase, 298.15 K, bond dissociation enthalpies in kcal/mol, ±0.5 kcal/mol)

FC(F)(F)OC[SiH3] + Cl (hydrogen chloride) -> [SiH3]CCl + OC(F)(F)F: ΔH -4.6 kcal/mol
  broken: C-O in FC(F)(F)OC[SiH3] 91.9, Cl-H in Cl (hydrogen chloride) 103.0
  formed: C-Cl in [SiH3]CCl 80.0, O-H in OC(F)(F)F 119.5